## Conformers of C=C[C@H](CF)OC(=O)CN (computed, gas phase, atoms numbered as in the SMILES, hydrogens last, machine-learned potential, ±0.4 kJ/mol)

conformer: shape | energy above the lowest (kJ/mol)
- 1: C1-C2-C3-C4 -126°; C2-C3-C4-F5 175°; C2-C3-O6-C7 -88°; C3-O6-C7-O8 -2°; O6-C7-C9-N10 175° | 0.0
- 2: C1-C2-C3-C4 -117°; C2-C3-C4-F5 -55°; C2-C3-O6-C7 -157°; C3-O6-C7-O8 -1°; O6-C7-C9-N10 177° | 1.0
- 3: C1-C2-C3-C4 123°; C2-C3-C4-F5 -58°; C2-C3-O6-C7 -156°; C3-O6-C7-O8 -1°; O6-C7-C9-N10 178° | 3.1
- 4: C1-C2-C3-C4 -125°; C2-C3-C4-F5 175°; C2-C3-O6-C7 -90°; C3-O6-C7-O8 1°; O6-C7-C9-N10 -164° | 5.2